Computed tautomeric equilibria (isolated molecules, 298.15 K, ±0.4 to 0.8 kcal/mol)

tautomer A: tautomer B; ΔH (A to B) (kcal/mol); ΔG (A to B) (kcal/mol); B at equilibrium (%)
OC(O)=C(CBr)c1ccco1: O=C(O)C(CBr)c1ccco1; -14.2; -14.7; >99
NC(C(=O)O)=C(O)NCC(=O)O: NC(C(=O)O)C(=O)NCC(=O)O; -11.4; -11.6; >99
NC(C(=O)O)C(O)=NC=C(O)O: NC(C(=O)O)C(=O)NCC(=O)O; -31.6; -31.8; >99
N=C(C(O)=NCC(=O)O)C(O)O: NC(C(=O)O)C(=O)NCC(=O)O; -33.5; -33.3; >99
N=C(C(=O)NCC(=O)O)C(O)O: NC(C(=O)O)C(=O)NCC(=O)O; -22.4; -21.7; >99
C=C(O)c1cccc(C#CC2CNCSC2=CO)c1: CC(=O)c1cccc(C#CC2CNCSC2C=O)c1; -16.0; -16.6; >99
CC(=O)c1cccc(C#CC2CNCSC2=CO)c1: CC(=O)c1cccc(C#CC2CNCSC2C=O)c1; -3.8; -4.2; >99
C=C(O)c1cccc(C#CC2CNCSC2C=O)c1: CC(=O)c1cccc(C#CC2CNCSC2C=O)c1; -14.2; -14.4; >99
OCC1OC1=C(O)O: O=C(O)C1OC1CO; -39.1; -37.9; >99
FCC=CC1=CC=CC(=S)C1: FCC=Cc1cccc(S)c1; -21.4; -21.9; >99
CC(O)=CC(=O)OCOc1ccccc1: CC(=O)CC(=O)OCOc1ccccc1; 2.5; 1.4; 9
C=C(O)C=C(O)OCOc1ccccc1: CC(=O)CC(=O)OCOc1ccccc1; -30.6; -31.4; >99
C=C(O)CC(=O)OCOc1ccccc1: CC(=O)CC(=O)OCOc1ccccc1; -11.1; -12.0; >99